Conformers (computed, isolated molecules, atoms numbered as in the SMILES, hydrogens last, ±0.1 kcal/mol)

**CC(C)(C)[C@@H](C#N)C[Si](C)(C)C**

conformer: shape, energy above the lowest (kcal/mol)
1: C1-C2-C5-C6 178°; C2-C5-C8-Si9 179°; C5-C8-Si9-C10 86°, 0.00
2: C1-C2-C5-C6 -66°; C2-C5-C8-Si9 161°; C5-C8-Si9-C10 55°, 0.44

**CC(C)(C)CC(C#N)C#N**

1: C1-C2-C5-C6 -64°; C2-C5-C6-C7 -80°, 0.00
2: C1-C2-C5-C6 62°; C2-C5-C6-C7 64°, 1.47

**CC(C)(C)C[C@@H](C#N)CCO**

1: C1-C2-C5-C6 -59°; C2-C5-C6-C7 79°; C5-C6-C9-C10 178°; C6-C9-C10-O11 -60°; C9-C10-O11-H28 173°, 0.00
2: C1-C2-C5-C6 63°; C2-C5-C6-C7 78°; C5-C6-C9-C10 174°; C6-C9-C10-O11 -60°; C9-C10-O11-H28 -73°, 1.03
3: C1-C2-C5-C6 67°; C2-C5-C6-C7 85°; C5-C6-C9-C10 73°; C6-C9-C10-O11 59°; C9-C10-O11-H28 178°, 1.14
4: C1-C2-C5-C6 62°; C2-C5-C6-C7 78°; C5-C6-C9-C10 177°; C6-C9-C10-O11 -176°; C9-C10-O11-H28 -73°, 1.82
5: C1-C2-C5-C6 66°; C2-C5-C6-C7 81°; C5-C6-C9-C10 -68°; C6-C9-C10-O11 71°; C9-C10-O11-H28 -178°, 1.86

**CC(C)(C)C[C@@H](C#N)CCl**

1: C1-C2-C5-C6 65°; C2-C5-C6-C7 82°; C5-C6-C9-Cl10 69°, 0.00
2: C1-C2-C5-C6 -60°; C2-C5-C6-C7 79°; C5-C6-C9-Cl10 175°, 0.95
3: C1-C2-C5-C6 65°; C2-C5-C6-C7 81°; C5-C6-C9-Cl10 -59°, 0.98
4: C1-C2-C5-C6 56°; C2-C5-C6-C7 139°; C5-C6-C9-Cl10 171°, 1.74
5: C1-C2-C5-C6 80°; C2-C5-C6-C7 171°; C5-C6-C9-Cl10 -55°, 2.36

**CC(C)(C)C[C@@H](C#N)CF**

1: C1-C2-C5-C6 63°; C2-C5-C6-C7 80°; C5-C6-C9-F10 64°, 0.00
2: C1-C2-C5-C6 63°; C2-C5-C6-C7 80°; C5-C6-C9-F10 177°, 0.90
3: C1-C2-C5-C6 56°; C2-C5-C6-C7 135°; C5-C6-C9-F10 173°, 1.76
4: C1-C2-C5-C6 81°; C2-C5-C6-C7 172°; C5-C6-C9-F10 -50°, 2.58
5: C1-C2-C5-C6 -77°; C2-C5-C6-C7 -71°; C5-C6-C9-F10 54°, 3.02

**CC(C)(C)C[C@@H](F)C#N**

1: C1-C2-C5-C6 179°; C2-C5-C6-F7 72°, 0.00
2: C1-C2-C5-C6 62°; C2-C5-C6-F7 163°, 0.47
3: C1-C2-C5-C6 66°; C2-C5-C6-F7 -57°, 1.53